Conformers of C=C[C@@H](O)S/C=C/Br, calculated (gas phase, atoms numbered as in the SMILES, hydrogens last, machine-learned potential, ±0.4 kJ/mol)

conformer	shape	relative energy (kJ/mol)
1	C1-C2-C3-O4 1°; C2-C3-O4-H13 65°; C2-C3-S5-C6 172°; C3-S5-C6-C7 -148°	0.00
2	C1-C2-C3-O4 -5°; C2-C3-O4-H13 172°; C2-C3-S5-C6 -59°; C3-S5-C6-C7 175°	0.23
3	C1-C2-C3-O4 127°; C2-C3-O4-H13 175°; C2-C3-S5-C6 -61°; C3-S5-C6-C7 141°	3.79
4	C1-C2-C3-O4 120°; C2-C3-O4-H13 61°; C2-C3-S5-C6 179°; C3-S5-C6-C7 -145°	4.34
5	C1-C2-C3-O4 -145°; C2-C3-O4-H13 -179°; C2-C3-S5-C6 -61°; C3-S5-C6-C7 151°	4.76

15
C=C[C@@H](O)S/C=C/Br conformer 1, 0.00 kJ/mol
C -2.8100 1.1121 0.2510
C -2.0011 0.0636 0.1239
C -0.5882 0.1580 -0.3679
O -0.1621 1.4567 -0.6679
S 0.4638 -0.6280 0.9081
C 1.9860 -0.6102 0.0392
C 2.8882 -1.5717 0.2158
Br 4.5891 -1.4940 -0.5837
H -3.8195 0.9897 0.6132
H -2.4894 2.1074 -0.0212
H -2.3419 -0.9324 0.3790
H -0.4654 -0.4157 -1.2860
H -0.1577 1.9580 0.1542
H 2.1743 0.2487 -0.5920
H 2.7339 -2.4420 0.8342

15
C=C[C@@H](O)S/C=C/Br conformer 2, 0.23 kJ/mol
C -0.8915 -2.0495 -0.1584
C -0.2883 -1.2383 -1.0239
C -0.7025 0.1750 -1.2665
O -1.8661 0.4576 -0.5378
S 0.6533 1.3476 -0.8860
C 0.9011 0.9462 0.8009
C 1.8843 1.4806 1.5193
Br 2.1087 1.0619 3.3401
H -1.7439 -1.7177 0.4151
H -0.5419 -3.0615 -0.0196
H 0.5646 -1.5702 -1.6014
H -0.8480 0.3401 -2.3387
H -2.0369 1.3997 -0.6133
H 0.1949 0.2478 1.2303
H 2.6120 2.1806 1.1400

15
C=C[C@@H](O)S/C=C/Br conformer 3, 3.79 kJ/mol
C 1.0842 2.2970 -0.5564
C 0.3726 1.3381 0.0298
C 0.9939 0.2069 0.7741
O 0.4156 0.1599 2.0568
S 0.8010 -1.3893 -0.1061
C -0.9488 -1.4846 -0.1342
C -1.5896 -1.9476 -1.2042
Br -3.4528 -2.2061 -1.2066
H 2.1650 2.3024 -0.5102
H 0.6049 3.0962 -1.1017
H -0.7096 1.3366 -0.0129
H 2.0786 0.3351 0.8195
H 0.7630 -0.6144 2.5085
H -1.4720 -1.2075 0.7718
H -1.1060 -2.2228 -2.1282

15
C=C[C@@H](O)S/C=C/Br conformer 4, 4.34 kJ/mol
C -2.6122 1.3077 0.5976
C -1.5040 1.3573 -0.1366
C -0.6280 0.1698 -0.3766
O -0.4997 -0.1544 -1.7403
S 0.9943 0.5391 0.3863
C 1.8156 -0.9621 0.0070
C 2.6944 -1.4915 0.8541
Br 3.7027 -3.0168 0.4116
H -2.9308 0.3866 1.0671
H -3.2250 2.1836 0.7502
H -1.1889 2.2847 -0.6033
H -1.0392 -0.7159 0.1022
H -0.1045 0.5997 -2.1885
H 1.6134 -1.3978 -0.9623
H 2.9120 -1.0899 1.8314